## Calculated bond strengths (gas phase, 298.15 K, ±1.9 kJ/mol)

### CC#CC1C=C1Cl

| bond | radicals formed | bond dissociation enthalpy (kJ/mol) |
| --- | --- | --- |
| C-Cl | CC#CC1[C]=C1 + chlorine atom, [Cl] | 374 |
| C-H | [CH2]C#CC1C=C1Cl + hydrogen atom, [H] | 377 |
| C-H | CC#C[C]1C=C1Cl + hydrogen atom, [H] | 380 |
| C-H | CC#CC1[C]=C1Cl + hydrogen atom, [H] | 457 |
| C-C | methyl radical, [CH3] + [C]#CC1C=C1Cl | 521 |
| C-C | [C]#CC + ClC1=C[CH]1 | 522 |

### CC#CC1C=C1S(C)=O

| bond | radicals formed | bond dissociation enthalpy (kJ/mol) |
| --- | --- | --- |
| C-S | CC#CC1C=C1[S]=O + methyl radical, [CH3] | 215 |
| C-S | CC#CC1[C]=C1 + C[S]=O | 250 |
| C-H | [CH2]C#CC1C=C1S(C)=O + hydrogen atom, [H] | 377 |
| C-H | CC#C[C]1C=C1S(C)=O + hydrogen atom, [H] | 377 |
| C-H | [CH2]S(=O)C1=CC1C#CC + hydrogen atom, [H] | 429 |
| C-H | CC#CC1[C]=C1S(C)=O + hydrogen atom, [H] | 460 |
| C-C | [C]#CC + CS(=O)C1=C[CH]1 | 500 |
| C-C | methyl radical, [CH3] + [C]#CC1C=C1S(C)=O | 518 |

### CC(=O)C1=CC1

| bond | radicals formed | bond dissociation enthalpy (kJ/mol) |
| --- | --- | --- |
| C-C | methyl radical, [CH3] + O=[C]C1=CC1 | 333 |
| C-H | CC(=O)C1=C[CH]1 + hydrogen atom, [H] | 384 |
| C-C | acetyl radical, C[C]=O + [C]1=CC1 | 391 |
| C-H | [CH2]C(=O)C1=CC1 + hydrogen atom, [H] | 401 |
| C-H | CC(=O)C1=[C]C1 + hydrogen atom, [H] | 454 |

### CC(=O)C1=CC1C(F)F

| bond | radicals formed | bond dissociation enthalpy (kJ/mol) |
| --- | --- | --- |
| C-C | methyl radical, [CH3] + O=[C]C1=CC1C(F)F | 364 |
| C-C | CC(=O)C1=C[CH]1 + F[CH]F | 367 |
| C-C | acetyl radical, C[C]=O + FC(F)C1[C]=C1 | 396 |
| C-H | [CH2]C(=O)C1=CC1C(F)F + hydrogen atom, [H] | 400 |
| C-H | CC(=O)C1=C[C]1C(F)F + hydrogen atom, [H] | 409 |
| C-H | CC(=O)C1=CC1[C](F)F + hydrogen atom, [H] | 421 |
| C-H | CC(=O)C1=[C]C1C(F)F + hydrogen atom, [H] | 465 |
| C-F | CC(=O)C1=CC1[CH]F + fluorine atom, [F] | 497 |

### CC(=O)C1=CC1P(C)C

| bond | radicals formed | bond dissociation enthalpy (kJ/mol) |
| --- | --- | --- |
| C-P | CC(=O)C1=C[CH]1 + C[P]C | 275 |
| C-P | C[P]C1C=C1C(C)=O + methyl radical, [CH3] | 310 |
| C-C | methyl radical, [CH3] + CP(C)C1C=C1[C]=O | 333 |
| C-H | CC(=O)C1=C[C]1P(C)C + hydrogen atom, [H] | 353 |
| C-C | acetyl radical, C[C]=O + CP(C)C1[C]=C1 | 388 |
| C-H | [CH2]C(=O)C1=CC1P(C)C + hydrogen atom, [H] | 401 |
| C-H | [CH2]P(C)C1C=C1C(C)=O + hydrogen atom, [H] | 408 |
| C-H | CC(=O)C1=[C]C1P(C)C + hydrogen atom, [H] | 450 |

### CC(=O)CC1=CC1

| bond | radicals formed | bond dissociation enthalpy (kJ/mol) |
| --- | --- | --- |
| C-C | acetyl radical, C[C]=O + [CH2]C1=CC1 | 279 |
| C-H | CC(=O)[CH]C1=CC1 + hydrogen atom, [H] | 331 |
| C-C | methyl radical, [CH3] + O=[C]CC1=CC1 | 353 |
| C-C | [CH2]C(C)=O + [C]1=CC1 | 396 |
| C-H | [CH2]C(=O)CC1=CC1 + hydrogen atom, [H] | 403 |
| C-H | CC(=O)CC1=C[CH]1 + hydrogen atom, [H] | 415 |
| C-H | CC(=O)CC1=[C]C1 + hydrogen atom, [H] | 454 |